Computed conformers (isolated molecules, atoms numbered as in the SMILES, hydrogens last, machine-learned potential, ±0.1 kcal/mol)

CN[C@H]1CNCCc2cnsc21

{"conformer": "1", "shape": "C1-N2-C3-C4 76°", "delta_e_kcal_per_mol": 0.00}
{"conformer": "2", "shape": "C1-N2-C3-C4 152°", "delta_e_kcal_per_mol": 1.22}
{"conformer": "3", "shape": "C1-N2-C3-C4 -44°", "delta_e_kcal_per_mol": 2.21}
{"conformer": "4", "shape": "C1-N2-C3-C4 72°", "delta_e_kcal_per_mol": 2.26}
{"conformer": "5", "shape": "C1-N2-C3-C4 -56°", "delta_e_kcal_per_mol": 3.15}

C=C(C)COC(=O)Cc1ccc(C(F)(F)F)cc1

{"conformer": "1", "shape": "C1-C2-C4-O5 -124°; C2-C4-O5-C6 -99°; C4-O5-C6-O7 -5°; O5-C6-C8-C9 -82°; C6-C8-C9-C10 93°", "delta_e_kcal_per_mol": 0.00}
{"conformer": "2", "shape": "C1-C2-C4-O5 -123°; C2-C4-O5-C6 -101°; C4-O5-C6-O7 -5°; O5-C6-C8-C9 -85°; C6-C8-C9-C10 94°", "delta_e_kcal_per_mol": 0.00}
{"conformer": "3", "shape": "C1-C2-C4-O5 123°; C2-C4-O5-C6 -83°; C4-O5-C6-O7 -9°; O5-C6-C8-C9 -77°; C6-C8-C9-C10 106°", "delta_e_kcal_per_mol": 0.20}
{"conformer": "4", "shape": "C1-C2-C4-O5 -121°; C2-C4-O5-C6 -167°; C4-O5-C6-O7 -3°; O5-C6-C8-C9 -71°; C6-C8-C9-C10 -85°", "delta_e_kcal_per_mol": 0.49}
{"conformer": "5", "shape": "C1-C2-C4-O5 -121°; C2-C4-O5-C6 -165°; C4-O5-C6-O7 -3°; O5-C6-C8-C9 -71°; C6-C8-C9-C10 -84°", "delta_e_kcal_per_mol": 0.49}

CC(C)[C@H](CC(C)(C)c1nnsn1)[C@H]1O[C@H](C)CC[C@@H]1C

{"conformer": "1", "shape": "C1-C2-C4-C5 -145°; C2-C4-C5-C6 90°; C4-C5-C6-C7 -178°; C5-C6-C9-N10 -93°; C2-C4-C14-O15 175°; C4 on C14 axial; C17 on C16 equatorial; C21 on C20 axial", "delta_e_kcal_per_mol": 0.00}
{"conformer": "2", "shape": "C1-C2-C4-C5 65°; C2-C4-C5-C6 108°; C4-C5-C6-C7 162°; C5-C6-C9-N10 -82°; C2-C4-C14-O15 -177°; C4 on C14 axial; C17 on C16 equatorial; C21 on C20 axial", "delta_e_kcal_per_mol": 2.24}
{"conformer": "3", "shape": "C1-C2-C4-C5 -56°; C2-C4-C5-C6 129°; C4-C5-C6-C7 58°; C5-C6-C9-N10 178°; C2-C4-C14-O15 -83°; C4 on C14 equatorial; C17 on C16 axial; C21 on C20 equatorial", "delta_e_kcal_per_mol": 2.69}
{"conformer": "4", "shape": "C1-C2-C4-C5 -158°; C2-C4-C5-C6 172°; C4-C5-C6-C7 -155°; C5-C6-C9-N10 -48°; C2-C4-C14-O15 88°; C4 on C14 equatorial; C17 on C16 axial; C21 on C20 equatorial", "delta_e_kcal_per_mol": 2.82}
{"conformer": "5", "shape": "C1-C2-C4-C5 60°; C2-C4-C5-C6 59°; C4-C5-C6-C7 -85°; C5-C6-C9-N10 59°; C2-C4-C14-O15 69°", "delta_e_kcal_per_mol": 3.34}

CC(C)[C@H](CC(C)(C)c1nnsn1)[C@H]1O[C@@H](C)CC[C@H]1C

{"conformer": "1", "shape": "C1-C2-C4-C5 79°; C2-C4-C5-C6 108°; C4-C5-C6-C7 -179°; C5-C6-C9-N10 -88°; C2-C4-C14-O15 178°; C4 on C14 equatorial; C17 on C16 equatorial; C21 on C20 axial", "delta_e_kcal_per_mol": 0.00}
{"conformer": "2", "shape": "C1-C2-C4-C5 63°; C2-C4-C5-C6 122°; C4-C5-C6-C7 -62°; C5-C6-C9-N10 -64°; C2-C4-C14-O15 -175°; C4 on C14 equatorial; C17 on C16 equatorial; C21 on C20 axial", "delta_e_kcal_per_mol": 1.02}
{"conformer": "3", "shape": "C1-C2-C4-C5 70°; C2-C4-C5-C6 64°; C4-C5-C6-C7 44°; C5-C6-C9-N10 -50°; C2-C4-C14-O15 97°; C4 on C14 equatorial; C17 on C16 equatorial; C21 on C20 axial", "delta_e_kcal_per_mol": 1.14}
{"conformer": "4", "shape": "C1-C2-C4-C5 -153°; C2-C4-C5-C6 105°; C4-C5-C6-C7 -58°; C5-C6-C9-N10 -63°; C2-C4-C14-O15 179°; C4 on C14 equatorial; C17 on C16 equatorial; C21 on C20 axial", "delta_e_kcal_per_mol": 2.29}
{"conformer": "5", "shape": "C1-C2-C4-C5 169°; C2-C4-C5-C6 129°; C4-C5-C6-C7 58°; C5-C6-C9-N10 -80°; C2-C4-C14-O15 147°; C4 on C14 equatorial; C17 on C16 equatorial; C21 on C20 axial", "delta_e_kcal_per_mol": 2.90}

CC(C)[C@H](CC(C)(C)c1nnsn1)[C@@H]1O[C@H](C)CC[C@H]1C

{"conformer": "1", "shape": "C1-C2-C4-C5 -70°; C2-C4-C5-C6 144°; C4-C5-C6-C7 179°; C5-C6-C9-N10 65°; C2-C4-C14-O15 75°; C4 on C14 equatorial; C17 on C16 equatorial; C21 on C20 equatorial", "delta_e_kcal_per_mol": 0.00}
{"conformer": "2", "shape": "C1-C2-C4-C5 -71°; C2-C4-C5-C6 164°; C4-C5-C6-C7 -163°; C5-C6-C9-N10 -122°; C2-C4-C14-O15 74°; C4 on C14 equatorial; C17 on C16 equatorial; C21 on C20 equatorial", "delta_e_kcal_per_mol": 0.41}
{"conformer": "3", "shape": "C1-C2-C4-C5 79°; C2-C4-C5-C6 100°; C4-C5-C6-C7 66°; C5-C6-C9-N10 -79°; C2-C4-C14-O15 68°; C4 on C14 equatorial; C17 on C16 equatorial; C21 on C20 equatorial", "delta_e_kcal_per_mol": 3.06}
{"conformer": "4", "shape": "C1-C2-C4-C5 -64°; C2-C4-C5-C6 124°; C4-C5-C6-C7 172°; C5-C6-C9-N10 64°; C2-C4-C14-O15 -121°; C4 on C14 equatorial; C17 on C16 equatorial; C21 on C20 equatorial", "delta_e_kcal_per_mol": 4.31}
{"conformer": "5", "shape": "C1-C2-C4-C5 68°; C2-C4-C5-C6 62°; C4-C5-C6-C7 45°; C5-C6-C9-N10 -51°; C2-C4-C14-O15 -125°; C4 on C14 equatorial; C17 on C16 equatorial; C21 on C20 equatorial", "delta_e_kcal_per_mol": 5.69}

CO[C@H](c1nc(F)ns1)[C@]1(C)S[C@H]1S(N)(=O)=O

{"conformer": "1", "shape": "C1-O2-C3-C4 -87°; O2-C3-C4-N5 166°; O2-C3-C10-C11 51°; S12-C13-S14-N15 150°; C13-S14-N15-H26 105°", "delta_e_kcal_per_mol": 0.00}
{"conformer": "2", "shape": "C1-O2-C3-C4 -170°; O2-C3-C4-N5 173°; O2-C3-C10-C11 47°; S12-C13-S14-N15 28°; C13-S14-N15-H26 -100°", "delta_e_kcal_per_mol": 1.06}
{"conformer": "3", "shape": "C1-O2-C3-C4 -72°; O2-C3-C4-N5 138°; O2-C3-C10-C11 -169°; S12-C13-S14-N15 153°; C13-S14-N15-H26 -118°", "delta_e_kcal_per_mol": 1.28}
{"conformer": "4", "shape": "C1-O2-C3-C4 -76°; O2-C3-C4-N5 146°; O2-C3-C10-C11 -169°; S12-C13-S14-N15 29°; C13-S14-N15-H26 129°", "delta_e_kcal_per_mol": 1.62}
{"conformer": "5", "shape": "C1-O2-C3-C4 -146°; O2-C3-C4-N5 -177°; O2-C3-C10-C11 -152°; S12-C13-S14-N15 31°; C13-S14-N15-H26 -102°", "delta_e_kcal_per_mol": 1.81}